Computed isomers (gas phase, 298.15 K)

C5H9NO3Si (±0.2 kcal/mol):

isomer,ΔH relative to the lowest isomer listed (kcal/mol)
NC(=O)/C(O)=C\C(=O)C[SiH3],3.6
NC(=O)/C(O)=C/C(=O)C[SiH3],0.0

C11H17F3N2O2S2 (±0.9 kcal/mol):

isomer,ΔH relative to the lowest isomer listed (kcal/mol)
NC(=O)[C@H]1C[C@H](S[C@H](OC(F)(F)F)C2CCCC2)SN1,15.9
O=C(O)N[C@]12CCCC[C@H]1NC[C@H]2S[C@H](S)C(F)(F)F,0.0

C9H15NO2 (±0.2 kcal/mol):

isomer,ΔH relative to the lowest isomer listed (kcal/mol)
C=C[C@H](NC(C)=O)O/C=C/CC,0.1
C=C[C@H](NC(C)=O)O/C=C\CC,0.0

C13H21N5S (±0.3 kcal/mol):

isomer,ΔH relative to the lowest isomer listed (kcal/mol)
CN(c1cccnn1)[C@H]1SCCC[C@H]2CC[C@@]21NN,3.5
CN(c1cccnn1)[C@H]1SCCC[C@@H]2CC[C@]21NN,2.4
CN(c1cccnn1)[C@H]1SCCC[C@H]2CC[C@]21NN,0.0
CN(c1cccnn1)[C@H]1SCCC[C@@H]2CC[C@@]21NN,0.0

C6H8O2S (±0.4 kcal/mol):

isomer,ΔH relative to the lowest isomer listed (kcal/mol)
C#CCSC(=O)COC,48.6
C#CCCC(=O)[C@H](O)S,36.7
CC#CCC(=O)[C@H](O)S,33.8
COCSc1ccoc1,26.9
CC(=O)OCC=C=CS,25.5
C=CCC(=O)CC(=O)S,8.1
OCc1cscc1CO,3.7
O=C[C@H]1CC[C@H](S)C1=O,0.0

C13H13NO (±0.2 kcal/mol):

isomer,ΔH relative to the lowest isomer listed (kcal/mol)
N#Cc1ccc([C@H](O)/C=C\C2CC2)cc1,0.1
N#Cc1ccc([C@H](O)/C=C/C2CC2)cc1,0.0

C10H10OS (±0.2 kcal/mol):

isomer,ΔH relative to the lowest isomer listed (kcal/mol)
C[S@](=O)[C@H]1C=C1c1ccccc1,0.6
C[S@](=O)[C@@H]1C=C1c1ccccc1,0.0

C7H13NS (±0.4 kcal/mol):

isomer,ΔH relative to the lowest isomer listed (kcal/mol)
C1CS[C@H]2CNC[C@@H]2C1,6.1
C1C[C@H]2CNC[C@@H]2CS1,5.5
C1C[C@H]2CNCS[C@H]2C1,4.3
C1CC[C@H]2SCN[C@@H]2C1,0.0